**Reaction enthalpies from bond strengths (computed, gas phase, 298.15 K, bond dissociation enthalpies in kcal/mol, ±0.5 kcal/mol)**

C[Si](C)(C)CC#CF + chlorine, ClCl -> C[Si](C)(C)C(Cl)C#CF + hydrogen chloride, Cl: ΔH -25.6 kcal/mol
  broken: C-H in C[Si](C)(C)CC#CF 89.6, Cl-Cl in chlorine, ClCl 57.8
  formed: C-Cl in C[Si](C)(C)C(Cl)C#CF 70.0, H-Cl in hydrogen chloride, Cl 103.0

NCC(O)C(O)CCl + ammonia, N -> NCC(O)C(O)CN + hydrogen chloride, Cl: ΔH -0.5 kcal/mol
  broken: C-Cl in NCC(O)C(O)CCl 85.9, N-H in ammonia, N 107.2
  formed: C-N in NCC(O)C(O)CN 90.6, Cl-H in hydrogen chloride, Cl 103.0